# Enthalpies of isomers of C10H12O3 (calculated, isolated molecules, 298.15 K, ±0.02 eV)

isomer	ΔH relative to the lowest isomer listed (eV)
O=C(O)CCOCc1ccccc1	0.000
O=C(O)COCCc1ccccc1	0.062
CC(=O)OCOCc1ccccc1	0.158
COC(=O)COCc1ccccc1	0.582